**Calculated conformers (isolated molecules, atoms numbered as in the SMILES, hydrogens last, from a machine-learned potential, ±0.4 kJ/mol)**

O=C([C@H]1CC[C@H]2O[C@H]2O1)[C@@H]1CCC[C@H]2COCC[C@@H]21:

conformer,shape,energy above the lowest (kJ/mol)
1,O1-C2-C3-C4 79°; O1-C2-C10-C11 91°,0.00
2,O1-C2-C3-C4 50°; O1-C2-C10-C11 103°,1.45
3,O1-C2-C3-C4 78°; O1-C2-C10-C11 -128°,5.16
4,O1-C2-C3-C4 -73°; O1-C2-C10-C11 -163°,10.00

O=C([C@H]1CC[C@H]2O[C@H]2O1)[C@@H]1CCC[C@@H]2COCC[C@H]21:

conformer,shape,energy above the lowest (kJ/mol)
1,O1-C2-C3-C4 74°; O1-C2-C10-C11 -123°,0.00
2,O1-C2-C3-C4 61°; O1-C2-C10-C11 100°,14.65
3,O1-C2-C3-C4 -109°; O1-C2-C10-C11 -150°,17.83
4,O1-C2-C3-C4 73°; O1-C2-C10-C11 -122°,23.67

O=C([C@H]1CCC[C@H](/C=C/C2CC2)N1)[C@H]1CC[C@H]2CCSC[C@H]21:

conformer,shape,energy above the lowest (kJ/mol)
1,O1-C2-C3-C4 -91°; C6-C7-C8-C9 13°; C8-C9-C10-C11 94°; O1-C2-C14-C15 -85°,0.00
2,O1-C2-C3-C4 -144°; C6-C7-C8-C9 13°; C8-C9-C10-C11 25°; O1-C2-C14-C15 -25°,2.00
3,O1-C2-C3-C4 -2°; C6-C7-C8-C9 -145°; C8-C9-C10-C11 -17°; O1-C2-C14-C15 -29°,2.85
4,O1-C2-C3-C4 -74°; C6-C7-C8-C9 -144°; C8-C9-C10-C11 91°; O1-C2-C14-C15 156°,5.86
5,O1-C2-C3-C4 -30°; C6-C7-C8-C9 -144°; C8-C9-C10-C11 -93°; O1-C2-C14-C15 -170°,12.46

O=C([C@H]1CCC[C@H](NO)C1)[C@H]1CCC[C@@H](C(F)(F)F)C1:

conformer,shape,energy above the lowest (kJ/mol)
1,O1-C2-C3-C4 -3°; C6-C7-N8-O9 -179°; C7-N8-O9-H30 -126°; O1-C2-C11-C12 -72°; C14-C15-C16-F17 62°; C2 on C3 axial; N8 on C7 equatorial; C2 on C11 equatorial; C16 on C15 equatorial,0.00
2,O1-C2-C3-C4 -100°; C6-C7-N8-O9 -53°; C7-N8-O9-H30 -127°; O1-C2-C11-C12 -86°; C14-C15-C16-F17 -58°; C2 on C3 axial; N8 on C7 equatorial; C2 on C11 equatorial; C16 on C15 equatorial,4.47
3,O1-C2-C3-C4 -133°; C6-C7-N8-O9 -54°; C7-N8-O9-H30 -126°; O1-C2-C11-C12 -121°; C14-C15-C16-F17 -177°; C2 on C3 axial; N8 on C7 equatorial; C2 on C11 equatorial; C16 on C15 equatorial,5.78
4,O1-C2-C3-C4 -54°; C6-C7-N8-O9 -54°; C7-N8-O9-H30 -127°; O1-C2-C11-C12 111°; C14-C15-C16-F17 62°; C2 on C3 axial; N8 on C7 equatorial; C2 on C11 equatorial; C16 on C15 equatorial,12.77
5,O1-C2-C3-C4 -30°; C6-C7-N8-O9 161°; C7-N8-O9-H30 131°; O1-C2-C11-C12 -27°; C14-C15-C16-F17 -178°,16.66